# Computed effects of one substituent (isolated molecules, 298.15 K, from a machine-learned potential, ±0.5 kcal/mol)

## Bond dissociation enthalpy

| substituent | molecule | product | bond dissociation enthalpy (kcal/mol) |
| --- | --- | --- | --- |
| dihydroxyboryl | O=C(CC(=O)c1ccc(C(F)(F)F)cc1)B(O)O | [CH2]C(=O)B(O)O + O=[C]c1ccc(C(F)(F)F)cc1 | 76.0 |
| H | O=CCC(=O)c1ccc(C(F)(F)F)cc1 | [CH2]C=O + O=[C]c1ccc(C(F)(F)F)cc1 | 75.9 |
| vinyl | C=CC(=O)CC(=O)c1ccc(C(F)(F)F)cc1 | [CH2]C(=O)C=C + O=[C]c1ccc(C(F)(F)F)cc1 | 79.1 |
| methoxy | COC(=O)CC(=O)c1ccc(C(F)(F)F)cc1 | [CH2]C(=O)OC + O=[C]c1ccc(C(F)(F)F)cc1 | 79.3 |
| methyl | CC(=O)CC(=O)c1ccc(C(F)(F)F)cc1 | [CH2]C(C)=O + O=[C]c1ccc(C(F)(F)F)cc1 | 78.5 |

## Deprotonation enthalpy

| substituent | molecule | product | deprotonation enthalpy (kcal/mol) |
| --- | --- | --- | --- |
| H | CC(CC=O)c1ccc(F)cc1 | CC([CH-]C=O)c1ccc(F)cc1 | 355.4 |
| trifluoromethoxy | O=CCC(COC(F)(F)F)c1ccc(F)cc1 | O=C[CH-]C(COC(F)(F)F)c1ccc(F)cc1 | 346.6 |
| aminomethyl | NCCC(CC=O)c1ccc(F)cc1 | NCCC([CH-]C=O)c1ccc(F)cc1 | 354.1 |
| isopropyl | CC(C)CC(CC=O)c1ccc(F)cc1 | CC(C)CC([CH-]C=O)c1ccc(F)cc1 | 353.6 |
| 2-oxopropyl | CC(=O)CCC(CC=O)c1ccc(F)cc1 | CC(=O)CCC([CH-]C=O)c1ccc(F)cc1 | 347.9 |

| substituent | molecule | product | deprotonation enthalpy (kcal/mol) |
| --- | --- | --- | --- |
| cyano | N#CC1CCN(Br)C(=O)C1 | N#C[C-]1CCN(Br)C(=O)C1 | 359.1 |
| carbamoyl | NC(=O)C1CCN(Br)C(=O)C1 | NC(=O)[C-]1CCN(Br)C(=O)C1 | 361.7 |
| acetyl | CC(=O)C1CCN(Br)C(=O)C1 | CC(=O)[C-]1CCN(Br)C(=O)C1 | 353.7 |
| methoxycarbonyl | COC(=O)C1CCN(Br)C(=O)C1 | COC(=O)[C-]1CCN(Br)C(=O)C1 | 357.5 |
| formyl | O=CC1CCN(Br)C(=O)C1 | O=C[C-]1CCN(Br)C(=O)C1 | 349.1 |